Calculated bond strengths (isolated molecules, 298.15 K, some bonds left out, machine-learned potential, ±2 kJ/mol)

CC(=O)C1CN(Br)CCO1

bond	radicals formed	bond dissociation enthalpy (kJ/mol)
C-C	methyl radical ([CH3]) + O=[C]C1CN(Br)CCO1	361.4
C-C	acetyl radical (C[C]=O) + BrN1C[CH]OCC1	337.8
Br-N	CC(=O)C1C[N]CCO1 + bromine atom ([Br])	200.9
C-H	[CH2]C(=O)C1CN(Br)CCO1 + hydrogen atom ([H])	400.0
C-H	CC(=O)C1CN(Br)C[CH]O1 + hydrogen atom ([H])	409.0

CC(=O)C1CN(C(C)(C)C)CCO1

bond	radicals formed	bond dissociation enthalpy (kJ/mol)
C-C	methyl radical ([CH3]) + CC(C)(C)N1CCOC([C]=O)C1	357.2
C-C	acetyl radical (C[C]=O) + CC(C)(C)N1C[CH]OCC1	341.2
C-N	CC(=O)C1C[N]CCO1 + tert-butyl radical (C[C](C)C)	321.4
C-C	C[C](C)N1CCOC(C(C)=O)C1 + methyl radical ([CH3])	340.9
C-H	[CH2]C(=O)C1CN(C(C)(C)C)CCO1 + hydrogen atom ([H])	399.7
C-H	CC(=O)C1[CH]N(C(C)(C)C)CCO1 + hydrogen atom ([H])	383.6
C-H	[CH2]C(C)(C)N1CCOC(C(C)=O)C1 + hydrogen atom ([H])	424.2
C-H	CC(=O)C1CN(C(C)(C)C)[CH]CO1 + hydrogen atom ([H])	384.9
C-H	CC(=O)C1CN(C(C)(C)C)C[CH]O1 + hydrogen atom ([H])	408.1

CC(=O)C1CN(C(C)=O)CCO1

bond	radicals formed	bond dissociation enthalpy (kJ/mol)
C-C	methyl radical ([CH3]) + CC(=O)N1CCOC([C]=O)C1	360.4
C-C	acetyl radical (C[C]=O) + CC(=O)N1C[CH]OCC1	341.8
C-N	CC(=O)C1C[N]CCO1 + acetyl radical (C[C]=O)	381.1
C-C	CC(=O)C1CN([C]=O)CCO1 + methyl radical ([CH3])	364.7
C-H	[CH2]C(=O)C1CN(C(C)=O)CCO1 + hydrogen atom ([H])	399.8
C-H	CC(=O)[C]1CN(C(C)=O)CCO1 + hydrogen atom ([H])	355.7
C-H	CC(=O)C1[CH]N(C(C)=O)CCO1 + hydrogen atom ([H])	389.1
C-H	[CH2]C(=O)N1CCOC(C(C)=O)C1 + hydrogen atom ([H])	414.9
C-H	CC(=O)C1CN(C(C)=O)[CH]CO1 + hydrogen atom ([H])	394.2
C-H	CC(=O)C1CN(C(C)=O)C[CH]O1 + hydrogen atom ([H])	410.3